Calculated enthalpies of homolysis (isolated molecules, 298.15 K, ±0.02 eV):

CC#CC1CCC(c2ccc(C)cc2)CC1

bond	radicals formed	enthalpy of homolysis (eV)
C-C	[CH3] + [C]#CC1CCC(c2ccc(C)cc2)CC1	5.407
C-C	[C]#CC + Cc1ccc(C2CC[CH]CC2)cc1	5.366
C-C	CC#CC1CC[CH]CC1 + Cc1cc[c]cc1	4.443
C-C	CC#CC1CCC(c2cc[c]cc2)CC1 + [CH3]	4.475
C-H	[CH2]C#CC1CCC(c2ccc(C)cc2)CC1 + [H]	3.928
C-H	CC#C[C]1CCC(c2ccc(C)cc2)CC1 + [H]	3.782
C-H	CC#CC1[CH]CC(c2ccc(C)cc2)CC1 + [H]	4.332
C-H	CC#CC1C[CH]C(c2ccc(C)cc2)CC1 + [H]	4.291
C-H	CC#CC1CC[C](c2ccc(C)cc2)CC1 + [H]	3.838
C-H	CC#CC1CCC(c2[c]cc(C)cc2)CC1 + [H]	4.844
C-H	CC#CC1CCC(c2c[c]c(C)cc2)CC1 + [H]	4.869
C-H	[CH2]c1ccc(C2CCC(C#CC)CC2)cc1 + [H]	3.871

CC#CC1CCCCC1

bond	radicals formed	enthalpy of homolysis (eV)
C-C	[CH3] + [C]#CC1CCCCC1	5.405
C-C	[C]#CC + [CH]1CCCCC1	5.351
C-H	[CH2]C#CC1CCCCC1 + [H]	3.920
C-H	CC#C[C]1CCCCC1 + [H]	3.769
C-H	CC#CC1[CH]CCCC1 + [H]	4.323
C-H	CC#CC1C[CH]CCC1 + [H]	4.280
C-H	CC#CC1CC[CH]CC1 + [H]	4.290

CC(=O)C1CCC(Br)CC1

bond	radicals formed	enthalpy of homolysis (eV)
C-C	[CH3] + O=[C]C1CCC(Br)CC1	3.644
C-C	C[C]=O + BrC1CC[CH]CC1	3.566
C-Br	CC(=O)C1CC[CH]CC1 + [Br]	3.130
C-H	[CH2]C(=O)C1CCC(Br)CC1 + [H]	4.185
C-H	CC(=O)[C]1CCC(Br)CC1 + [H]	3.875
C-H	CC(=O)C1[CH]CC(Br)CC1 + [H]	4.315
C-H	CC(=O)C1C[CH]C(Br)CC1 + [H]	4.175
C-H	CC(=O)C1CC[C](Br)CC1 + [H]	4.238

CC(=O)C1CCC(C(F)F)CC1

bond	radicals formed	enthalpy of homolysis (eV)
C-C	[CH3] + O=[C]C1CCC(C(F)F)CC1	3.635
C-C	C[C]=O + FC(F)C1CC[CH]CC1	3.567
C-C	CC(=O)C1CC[CH]CC1 + F[CH]F	4.125
C-F	CC(=O)C1CCC([CH]F)CC1 + [F]	5.266
C-H	[CH2]C(=O)C1CCC(C(F)F)CC1 + [H]	4.189
C-H	CC(=O)[C]1CCC(C(F)F)CC1 + [H]	3.856
C-H	CC(=O)C1[CH]CC(C(F)F)CC1 + [H]	4.278
C-H	CC(=O)C1C[CH]C(C(F)F)CC1 + [H]	4.320
C-H	CC(=O)C1CC[C](C(F)F)CC1 + [H]	4.284
C-H	CC(=O)C1CCC([C](F)F)CC1 + [H]	4.385

CC(=O)C1CCC(CN)CC1

bond	radicals formed	enthalpy of homolysis (eV)
C-C	[CH3] + NCC1CCC([C]=O)CC1	3.629
C-C	C[C]=O + NCC1CC[CH]CC1	3.573
C-C	CC(=O)C1CC[CH]CC1 + [CH2]N	3.539
C-N	[CH2]C1CCC(C(C)=O)CC1 + [NH2]	3.718
C-H	[CH2]C(=O)C1CCC(CN)CC1 + [H]	4.154
C-H	CC(=O)[C]1CCC(CN)CC1 + [H]	3.843
C-H	CC(=O)C1[CH]CC(CN)CC1 + [H]	4.280
C-H	CC(=O)C1C[CH]C(CN)CC1 + [H]	4.289
C-H	CC(=O)C1CC[C](CN)CC1 + [H]	4.233
C-H	CC(=O)C1CCC([CH]N)CC1 + [H]	4.009
N-H	CC(=O)C1CCC(C[NH])CC1 + [H]	4.300

CC(=O)C1CCC(F)CC1

bond	radicals formed	enthalpy of homolysis (eV)
C-C	[CH3] + O=[C]C1CCC(F)CC1	3.633
C-C	C[C]=O + FC1CC[CH]CC1	3.565
C-F	CC(=O)C1CC[CH]CC1 + [F]	5.003
C-H	[CH2]C(=O)C1CCC(F)CC1 + [H]	4.173
C-H	CC(=O)[C]1CCC(F)CC1 + [H]	3.851
C-H	CC(=O)C1[CH]CC(F)CC1 + [H]	4.292
C-H	CC(=O)C1C[CH]C(F)CC1 + [H]	4.357
C-H	CC(=O)C1CC[C](F)CC1 + [H]	4.270